Computed proton affinities of COC=CCCC#N (gas phase, 298.15 K, ±0.02 eV):

ion formed,atom,proton affinity (eV)
COC=CCCC#[NH+],N,8.489
C[OH+]C=CCCC#N,O,8.011